# Geometry, computed (gas phase, Å, at the energy minimum)

32
C9H12FN6OPS2
C 0.23 3.07 0.11
H -1.54 -1.18 0.10
H -1.54 0.99 -1.15
N 3.30 -0.65 1.81
C 1.63 0.72 0.81
C 1.94 -1.94 3.87
H 0.13 -1.45 -0.38
H -0.73 3.57 -0.02
H 2.80 -1.43 4.29
C 2.05 -0.22 1.79
C -3.77 -1.38 -3.47
H 1.31 -2.33 4.67
N -4.95 -0.84 -3.17
C -0.60 0.53 -0.85
H -5.52 0.06 -1.44
P -0.11 1.33 0.74
S 0.90 -0.79 2.96
H 5.13 -0.47 0.86
H 1.70 2.61 -1.00
H 2.27 -2.75 3.23
C 4.10 -0.14 0.87
N 3.78 0.73 -0.07
S -1.28 -1.81 -2.19
N -4.79 -0.41 -1.93
C -0.80 -0.96 -0.67
F 0.89 3.71 1.16
O 0.92 3.21 -1.05
H 0.14 0.74 -1.62
N 2.50 1.15 -0.09
H -3.58 -1.82 -4.43
C -2.92 -1.24 -2.35
N -3.60 -0.62 -1.38
SMILES: CSc1ncnnc1[P@](CCSc1cn[nH]n1)[C@H](O)F

32
C9H12FN6OPS2
S -1.31 -1.69 0.70
C 0.29 -1.79 1.39
H 0.08 0.31 -4.47
N 2.34 -2.05 1.63
H -1.30 -2.88 -1.37
N 0.25 1.74 1.55
C 0.66 -1.48 2.71
P -0.82 0.77 -2.25
O 1.66 0.90 -3.42
H 0.12 -1.85 -1.21
S -2.11 2.08 0.36
C -0.44 1.59 0.44
H 3.30 -2.22 1.40
H 0.06 -1.14 3.53
C 1.55 1.39 1.46
C 0.16 1.02 -0.72
C -1.68 -0.82 -1.90
H 2.14 1.49 2.36
C -0.96 -1.89 -1.08
H -2.21 1.71 2.73
H -2.65 -0.57 -1.45
C 0.50 0.19 -3.47
N 2.19 0.96 0.40
N 1.46 0.76 -0.71
N 1.97 -1.65 2.83
H -3.41 2.89 2.13
N 1.38 -2.16 0.72
H -1.70 3.37 2.35
H 1.98 0.85 -2.50
F 0.75 -1.18 -3.33
C -2.37 2.56 2.07
H -1.90 -1.22 -2.89
SMILES: CSc1ncnnc1[P@](CCSc1cn[nH]n1)[C@@H](O)F

11
C3H4N2OS
S -0.33 -1.09 1.23
H -0.98 1.15 1.80
O 0.39 0.74 -2.05
H 0.77 0.90 2.03
C -0.02 -0.49 -0.36
H 0.34 -0.75 -3.46
N -0.02 -1.35 -1.45
H -0.39 0.20 3.18
N 0.22 0.76 -0.65
C 0.24 -0.53 -2.41
C -0.22 0.46 2.14
SMILES: CSc1ncon1

46
C10H22B2N3O6PS2
H 3.24 -0.69 0.80
H 2.80 -3.07 3.88
C 0.96 0.44 1.38
C 0.61 -0.55 2.34
O 5.56 -0.98 1.65
H 2.10 2.14 0.81
H 4.61 0.47 2.64
H -1.71 -0.45 -2.99
O 4.58 0.87 0.61
C -0.13 0.49 0.54
P 0.48 0.39 -2.38
O -4.72 1.32 0.91
H -4.21 -1.43 -2.65
N -4.59 -0.57 -2.26
H -5.30 2.01 1.22
H 3.01 0.37 -0.58
H -2.56 -1.85 2.15
H 3.05 -2.34 2.28
H -6.46 0.63 -1.63
S 1.56 -1.08 3.72
H -1.46 1.17 -3.69
H -0.67 -0.25 -4.41
C 1.33 1.75 -3.29
C -0.99 0.21 -3.48
C 5.24 0.39 1.74
O -6.31 1.15 -0.83
N -1.06 -0.41 1.00
C -4.34 -0.48 -0.85
O -3.11 -1.62 1.39
H -4.18 0.20 -2.76
H 1.66 1.37 -4.25
H 1.54 -3.23 2.65
C 2.31 -2.58 3.04
C 3.26 0.35 0.48
H -4.67 -1.41 -0.39
H 6.13 1.00 1.85
C 2.25 1.17 1.28
B -5.17 0.73 -0.23
H 0.67 2.61 -3.45
N -0.60 -1.04 2.11
H 2.64 1.34 2.29
B -2.43 -0.78 0.58
S -0.36 1.57 -0.82
O -2.93 -0.31 -0.58
H 6.17 -1.08 0.91
H 2.20 2.07 -2.72
SMILES: CSc1nn(B(O)O[C@H](N)B(O)O)c(SP(C)C)c1CCOCO

34
C11H14N8S
H 5.25 -3.35 0.98
C 2.02 -2.79 0.95
C -2.53 3.03 1.45
H -0.54 0.70 2.61
H 4.05 -3.53 -0.95
H -1.65 0.00 -4.13
H 1.85 -3.58 -1.10
H -0.26 1.11 -4.23
C -1.48 1.44 -1.64
N 3.69 -4.11 -0.21
C -1.09 1.30 1.90
N -0.66 0.40 -1.61
H -4.68 4.68 0.78
N -3.86 5.04 1.24
C -1.34 1.03 -4.30
H 1.55 -3.26 1.82
C 2.24 -3.89 -0.14
C -1.76 1.91 -0.32
C -1.04 1.07 0.52
N -3.32 4.00 2.02
H -3.06 4.26 2.95
C 1.16 -1.70 0.50
H -1.68 1.37 -5.27
H -3.20 5.25 0.50
H 1.73 -4.80 0.17
H 4.02 -4.32 1.83
N -2.53 2.92 0.13
C 0.43 -0.83 0.10
N -0.38 0.17 -0.28
N -1.84 2.28 2.35
C 4.19 -3.58 1.04
H 3.47 -2.00 2.19
N 3.39 -2.36 1.25
S -2.12 2.12 -3.10
SMILES: CSc1nn(C#C[C@H]2CNCN2)c2cnc(NN)nc12

15
C5H4BrN3OS
N 0.44 -0.59 0.38
N 2.21 -0.12 3.27
O -1.29 2.26 -0.85
C 0.18 1.59 1.00
H 0.73 -2.36 -1.68
Br 0.38 3.12 2.01
C 1.54 0.10 2.35
C -0.35 -2.39 -1.66
S -1.04 -0.74 -1.88
H -0.73 -2.98 -2.49
H -0.69 -2.81 -0.71
C -0.54 1.40 -0.14
H -1.27 3.12 -0.43
C -0.34 0.03 -0.49
N 0.76 0.38 1.30
SMILES: CSc1nn(C#N)c(Br)c1O